Calculated bond dissociation enthalpy by substituent (isolated molecules, 298.15 K, ±2 kJ/mol)

| substituent | molecule | product | bond dissociation enthalpy (kJ/mol) |
| --- | --- | --- | --- |
| formyl | CCc1ccc(C=O)cc1 | CCc1c[c]c(C=O)cc1 + [H] | 473 |
| methoxycarbonyl | CCc1ccc(C(=O)OC)cc1 | CCc1c[c]c(C(=O)OC)cc1 + [H] | 475 |
| hydroxymethyl | CCc1ccc(CO)cc1 | CCc1c[c]c(CO)cc1 + [H] | 471 |
| chloromethyl | CCc1ccc(CCl)cc1 | CCc1c[c]c(CCl)cc1 + [H] | 472 |
| ethynyl | C#Cc1ccc(CC)cc1 | C#Cc1[c]cc(CC)cc1 + [H] | 476 |
| methyl | CCc1ccc(C)cc1 | CCc1c[c]c(C)cc1 + [H] | 470 |
| ethyl | CCc1ccc(CC)cc1 | CCc1[c]cc(CC)cc1 + [H] | 470 |
| carboxy | CCc1ccc(C(=O)O)cc1 | CCc1c[c]c(C(=O)O)cc1 + [H] | 476 |
| bromo | CCc1ccc(Br)cc1 | CCc1c[c]c(Br)cc1 + [H] | 476 |
| amino | CCc1ccc(N)cc1 | CCc1c[c]c(N)cc1 + [H] | 473 |
| chloro | CCc1ccc(Cl)cc1 | CCc1c[c]c(Cl)cc1 + [H] | 478 |
| methylthio | CCc1ccc(SC)cc1 | CCc1c[c]c(SC)cc1 + [H] | 468 |
| methylsulfonyl | CCc1ccc(S(C)(=O)=O)cc1 | CCc1c[c]c(S(C)(=O)=O)cc1 + [H] | 478 |
| acetoxy | CCc1ccc(OC(C)=O)cc1 | CCc1c[c]c(OC(C)=O)cc1 + [H] | 476 |
| vinyl | C=Cc1ccc(CC)cc1 | C=Cc1[c]cc(CC)cc1 + [H] | 469 |
| cyano | CCc1ccc(C#N)cc1 | CCc1c[c]c(C#N)cc1 + [H] | 478 |
| acetamido | CCc1ccc(NC(C)=O)cc1 | CCc1c[c]c(NC(C)=O)cc1 + [H] | 471 |
| tert-butyl | CCc1ccc(C(C)(C)C)cc1 | CCc1c[c]c(C(C)(C)C)cc1 + [H] | 465 |
| phenyl | CCc1ccc(-c2ccccc2)cc1 | CCc1c[c]c(-c2ccccc2)cc1 + [H] | 470 |
| trifluoromethyl | CCc1ccc(C(F)(F)F)cc1 | CCc1c[c]c(C(F)(F)F)cc1 + [H] | 477 |
| aminomethyl | CCc1ccc(CN)cc1 | CCc1c[c]c(CN)cc1 + [H] | 470 |
| H | CCc1ccccc1 | CCc1c[c]ccc1 + [H] | 470 |
| benzyl | CCc1ccc(Cc2ccccc2)cc1 | CCc1c[c]c(Cc2ccccc2)cc1 + [H] | 471 |
| methoxy | CCc1ccc(OC)cc1 | CCc1c[c]c(OC)cc1 + [H] | 470 |
| fluoro | CCc1ccc(F)cc1 | CCc1c[c]c(F)cc1 + [H] | 481 |
| dimethylamino | CCc1ccc(N(C)C)cc1 | CCc1c[c]c(N(C)C)cc1 + [H] | 464 |
| nitro | CCc1ccc([N+](=O)[O-])cc1 | CCc1c[c]c([N+](=O)[O-])cc1 + [H] | 483 |
| acetyl | CCc1ccc(C(C)=O)cc1 | CCc1c[c]c(C(C)=O)cc1 + [H] | 467 |
| carbamoyl | CCc1ccc(C(N)=O)cc1 | CCc1c[c]c(C(N)=O)cc1 + [H] | 463 |
| mercapto | CCc1ccc(S)cc1 | CCc1c[c]c(S)cc1 + [H] | 471 |
| cyclopropyl | CCc1ccc(C2CC2)cc1 | CCc1c[c]c(C2CC2)cc1 + [H] | 468 |
| hydroxy | CCc1ccc(O)cc1 | CCc1c[c]c(O)cc1 + [H] | 473 |
| isopropyl | CCc1ccc(C(C)C)cc1 | CCc1c[c]c(C(C)C)cc1 + [H] | 468 |

| substituent | molecule | product | bond dissociation enthalpy (kJ/mol) |
| --- | --- | --- | --- |
| isopropyl | CC(C)c1cccc(C(=O)NCN(C)C)c1 | CC(C)c1cccc([C]=O)c1 + CN(C)C[NH] | 404 |
| carboxy | CN(C)CNC(=O)c1cccc(C(=O)O)c1 | CN(C)C[NH] + O=[C]c1cccc(C(=O)O)c1 | 406 |
| bromo | CN(C)CNC(=O)c1cccc(Br)c1 | CN(C)C[NH] + O=[C]c1cccc(Br)c1 | 407 |
| acetamido | CC(=O)Nc1cccc(C(=O)NCN(C)C)c1 | CC(=O)Nc1cccc([C]=O)c1 + CN(C)C[NH] | 408 |
| hydroxymethyl | CN(C)CNC(=O)c1cccc(CO)c1 | CN(C)C[NH] + O=[C]c1cccc(CO)c1 | 405 |
| methylsulfonyl | CN(C)CNC(=O)c1cccc(S(C)(=O)=O)c1 | CN(C)C[NH] + CS(=O)(=O)c1cccc([C]=O)c1 | 412 |
| acetyl | CC(=O)c1cccc(C(=O)NCN(C)C)c1 | CC(=O)c1cccc([C]=O)c1 + CN(C)C[NH] | 407 |
| methoxycarbonyl | COC(=O)c1cccc(C(=O)NCN(C)C)c1 | COC(=O)c1cccc([C]=O)c1 + CN(C)C[NH] | 407 |
| carbamoyl | CN(C)CNC(=O)c1cccc(C(N)=O)c1 | CN(C)C[NH] + NC(=O)c1cccc([C]=O)c1 | 408 |
| ethynyl | C#Cc1cccc(C(=O)NCN(C)C)c1 | C#Cc1cccc([C]=O)c1 + CN(C)C[NH] | 407 |
| hydroxy | CN(C)CNC(=O)c1cccc(O)c1 | CN(C)C[NH] + O=[C]c1cccc(O)c1 | 406 |
| amino | CN(C)CNC(=O)c1cccc(N)c1 | CN(C)C[NH] + Nc1cccc([C]=O)c1 | 405 |
| methyl | Cc1cccc(C(=O)NCN(C)C)c1 | Cc1cccc([C]=O)c1 + CN(C)C[NH] | 404 |
| mercapto | CN(C)CNC(=O)c1cccc(S)c1 | CN(C)C[NH] + O=[C]c1cccc(S)c1 | 406 |
| chloro | CN(C)CNC(=O)c1cccc(Cl)c1 | CN(C)C[NH] + O=[C]c1cccc(Cl)c1 | 407 |
| nitro | CN(C)CNC(=O)c1cccc([N+](=O)[O-])c1 | CN(C)C[NH] + O=[C]c1cccc([N+](=O)[O-])c1 | 412 |
| aminomethyl | CN(C)CNC(=O)c1cccc(CN)c1 | CN(C)C[NH] + NCc1cccc([C]=O)c1 | 403 |
| dimethylamino | CN(C)CNC(=O)c1cccc(N(C)C)c1 | CN(C)C[NH] + CN(C)c1cccc([C]=O)c1 | 405 |
| cyclopropyl | CN(C)CNC(=O)c1cccc(C2CC2)c1 | CN(C)C[NH] + O=[C]c1cccc(C2CC2)c1 | 401 |
| acetoxy | CC(=O)Oc1cccc(C(=O)NCN(C)C)c1 | CC(=O)Oc1cccc([C]=O)c1 + CN(C)C[NH] | 409 |
| fluoro | CN(C)CNC(=O)c1cccc(F)c1 | CN(C)C[NH] + O=[C]c1cccc(F)c1 | 407 |
| cyano | CN(C)CNC(=O)c1cccc(C#N)c1 | CN(C)C[NH] + N#Cc1cccc([C]=O)c1 | 410 |
| trifluoromethyl | CN(C)CNC(=O)c1cccc(C(F)(F)F)c1 | CN(C)C[NH] + O=[C]c1cccc(C(F)(F)F)c1 | 409 |
| vinyl | C=Cc1cccc(C(=O)NCN(C)C)c1 | C=Cc1cccc([C]=O)c1 + CN(C)C[NH] | 405 |
| ethyl | CCc1cccc(C(=O)NCN(C)C)c1 | CCc1cccc([C]=O)c1 + CN(C)C[NH] | 404 |
| methoxy | COc1cccc(C(=O)NCN(C)C)c1 | COc1cccc([C]=O)c1 + CN(C)C[NH] | 406 |
| methylthio | CSc1cccc(C(=O)NCN(C)C)c1 | CSc1cccc([C]=O)c1 + CN(C)C[NH] | 403 |
| H | CN(C)CNC(=O)c1ccccc1 | CN(C)C[NH] + O=[C]c1ccccc1 | 404 |
| tert-butyl | CN(C)CNC(=O)c1cccc(C(C)(C)C)c1 | CN(C)C[NH] + CC(C)(C)c1cccc([C]=O)c1 | 405 |
| formyl | CN(C)CNC(=O)c1cccc(C=O)c1 | CN(C)C[NH] + O=[C]c1cccc(C=O)c1 | 409 |

| substituent | molecule | product | bond dissociation enthalpy (kJ/mol) |
| --- | --- | --- | --- |
| cyanomethyl | C=CC(O)CC#N | C=C[C](O)CC#N + [H] | 345 |
| chloro | C=CC(O)Cl | C=C[C](O)Cl + [H] | 347 |
| propynyl | C=CC(O)C#CC | C=C[C](O)C#CC + [H] | 302 |
| 4-pyridyl | C=CC(O)c1ccncc1 | C=C[C](O)c1ccncc1 + [H] | 323 |
| 4-methylphenyl | C=CC(O)c1ccc(C)cc1 | C=C[C](O)c1ccc(C)cc1 + [H] | 321 |
| 4-methoxyphenyl | C=CC(O)c1ccc(OC)cc1 | C=C[C](O)c1ccc(OC)cc1 + [H] | 305 |
| methylsulfonyl | C=CC(O)S(C)(=O)=O | C=C[C](O)S(C)(=O)=O + [H] | 342 |
| isopropyl | C=CC(O)C(C)C | C=C[C](O)C(C)C + [H] | 339 |
| ethyl | C=CC(O)CC | C=C[C](O)CC + [H] | 330 |
| acetoxy | C=CC(O)OC(C)=O | C=C[C](O)OC(C)=O + [H] | 357 |
| cyclobutyl | C=CC(O)C1CCC1 | C=C[C](O)C1CCC1 + [H] | 331 |
| methoxymethyl | C=CC(O)COC | C=C[C](O)COC + [H] | 338 |
| trimethylsilyl | C=CC(O)[Si](C)(C)C | C=C[C](O)[Si](C)(C)C + [H] | 322 |
| carboxymethyl | C=CC(O)CC(=O)O | C=C[C](O)CC(=O)O + [H] | 346 |
| nitro | C=CC(O)[N+](=O)[O-] | C=C[C](O)[N+](=O)[O-] + [H] | 319 |
| fluoromethyl | C=CC(O)CF | C=C[C](O)CF + [H] | 337 |
| dimethylamino | C=CC(O)N(C)C | C=C[C](O)N(C)C + [H] | 327 |
| ethynyl | C#CC(O)C=C | C#C[C](O)C=C + [H] | 303 |
| chloromethyl | C=CC(O)CCl | C=C[C](O)CCl + [H] | 335 |
| trifluoromethoxy | C=CC(O)OC(F)(F)F | C=C[C](O)OC(F)(F)F + [H] | 361 |
| 4-aminophenyl | C=CC(O)c1ccc(N)cc1 | C=C[C](O)c1ccc(N)cc1 + [H] | 320 |
| 4-chlorophenyl | C=CC(O)c1ccc(Cl)cc1 | C=C[C](O)c1ccc(Cl)cc1 + [H] | 322 |
| bromo | C=CC(O)Br | C=C[C](O)Br + [H] | 352 |
| allyl | C=CCC(O)C=C | C=CC[C](O)C=C + [H] | 336 |
| methyl | C=CC(C)O | C=C[C](C)O + [H] | 328 |
| hydroxy | C=CC(O)O | C=C[C](O)O + [H] | 340 |
| formyl | C=CC(O)C=O | C=C[C](O)C=O + [H] | 285 |
| hydroxymethyl | C=CC(O)CO | C=C[C](O)CO + [H] | 334 |
| aminomethyl | C=CC(O)CN | C=C[C](O)CN + [H] | 330 |
| methoxycarbonyl | C=CC(O)C(=O)OC | C=C[C](O)C(=O)OC + [H] | 304 |
| carbamoyl | C=CC(O)C(N)=O | C=C[C](O)C(N)=O + [H] | 311 |
| amino | C=CC(N)O | C=C[C](N)O + [H] | 330 |
| vinyl | C=CC(O)C=C | C=C[C](O)C=C + [H] | 292 |
| 2-thienyl | C=CC(O)c1cccs1 | C=C[C](O)c1cccs1 + [H] | 312 |
| difluoromethyl | C=CC(O)C(F)F | C=C[C](O)C(F)F + [H] | 347 |
| tert-butyl | C=CC(O)C(C)(C)C | C=C[C](O)C(C)(C)C + [H] | 333 |
| 2-hydroxyethyl | C=CC(O)CCO | C=C[C](O)CCO + [H] | 329 |
| H | C=CCO | C=C[CH]O + [H] | 333 |
| 4-(trifluoromethyl)phenyl | C=CC(O)c1ccc(C(F)(F)F)cc1 | C=C[C](O)c1ccc(C(F)(F)F)cc1 + [H] | 322 |
| dihydroxyboryl | C=CC(O)B(O)O | C=C[C](O)B(O)O + [H] | 321 |